**Electron affinities of radicals (computed, isolated molecules, 298.15 K, machine-learned potential, ±0.6 kcal/mol)**

radical	anion	electron affinity (kcal/mol)
C[C](N)C(=O)OCF	C[C-](N)C(=O)OCF	27.7
[NH]Cc1cc(Cc2ccccc2)no1	[NH-]Cc1cc(Cc2ccccc2)no1	29.8
CC([NH])C(=O)OCF	CC([NH-])C(=O)OCF	35.5
CC(C)OC(=O)[CH]F	CC(C)OC(=O)[CH-]F	37.8
[CH2]C(=O)CCC(=O)ON=Cc1ccc(C)cc1	[CH2-]C(=O)CCC(=O)ON=Cc1ccc(C)cc1	49.5
CC(=O)[CH]CC(=O)ON=Cc1ccc(C)cc1	CC(=O)[CH-]CC(=O)ON=Cc1ccc(C)cc1	52.0
[CH2]C(=O)c1ccc2ccc(Br)cc2n1	[CH2-]C(=O)c1ccc2ccc(Br)cc2n1	52.4
CC(=O)C[CH]C(=O)ON=Cc1ccc(C)cc1	CC(=O)C[CH-]C(=O)ON=Cc1ccc(C)cc1	53.1
[NH]c1ccc(C=Cc2cccc([N+](=O)[O-])c2)cc1	[NH-]c1ccc(C=Cc2cccc([N+](=O)[O-])c2)cc1	54.5
[CH2]S(=O)(=O)CC(=O)N=C	C=NC(=O)CS([CH2-])(=O)=O	60.6
O=Cc1ccc2c(c1)[N]C=C2C1CC1	O=Cc1ccc2c(C3CC3)c[n-]c2c1	64.7
CC(C)(C)C[N]C(=O)c1cccc(C2CC2)c1	CC(C)(C)C[N-]C(=O)c1cccc(C2CC2)c1	67.3
[C]#CCC=NCC(C)C	[C-]#CCC=NCC(C)C	71.9
[C]#CC1CCO1	[C-]#CC1CCO1	73.1
C=NC(=O)[CH]S(C)(=O)=O	C=NC(=O)[CH-]S(C)(=O)=O	77.7